Enthalpies of homolysis of CCOc1nc(C#N)c(C)c(N(O)C(N)=O)c1F (computed, isolated molecules, 298.15 K, ±3 kJ/mol)

bond: radicals formed | enthalpy of homolysis (kJ/mol)
N-O: CCOc1nc(C#N)c(C)c([N]C(N)=O)c1F + [OH] | 233.6
C-N: CCOc1nc(C#N)c(C)c([N]O)c1F + N[C]=O | 292.1
C-O: [CH2]C + Cc1c(C#N)nc([O])c(F)c1N(O)C(N)=O | 316.3
O-H: CCOc1nc(C#N)c(C)c(N([O])C(N)=O)c1F + [H] | 317.5
C-N: CCOc1nc(C#N)c(C)[c]c1F + NC(=O)[N]O | 333.3
C-C: [CH3] + [CH2]Oc1nc(C#N)c(C)c(N(O)C(N)=O)c1F | 379.6
C-H: [CH2]c1c(C#N)nc(OCC)c(F)c1N(O)C(N)=O + [H] | 380.3
C-H: C[CH]Oc1nc(C#N)c(C)c(N(O)C(N)=O)c1F + [H] | 409.8
C-N: CCOc1nc(C#N)c(C)c(N(O)[C]=O)c1F + [NH2] | 426.2
C-H: [CH2]COc1nc(C#N)c(C)c(N(O)C(N)=O)c1F + [H] | 431.5
C-O: CC[O] + Cc1c(C#N)n[c]c(F)c1N(O)C(N)=O | 437.0
C-C: CCOc1nc(C#N)[c]c(N(O)C(N)=O)c1F + [CH3] | 449.1
N-H: CCOc1nc(C#N)c(C)c(N(O)C([NH])=O)c1F + [H] | 474.3
C-F: CCOc1[c]c(N(O)C(N)=O)c(C)c(C#N)n1 + [F] | 518.7
C-C: CCOc1n[c]c(C)c(N(O)C(N)=O)c1F + [C]#N | 536.7